# Bond lengths and angles (calculated, isolated molecules, atoms numbered as in the SMILES, hydrogens last)

## CN[C@@H]1[C@@H]2C[C@H](Cl)C[C@@H](OCNc3nnns3)[C@@H]2O[C@@H]1CN

bond: length (Å)
C1-N2: 1.456
N2-C3: 1.452
C3-C4: 1.550
C4-C5: 1.525
C5-C6: 1.516
C6-Cl7: 1.793
C6-C8: 1.528
C8-C9: 1.531
C9-O10: 1.416
O10-C11: 1.412
C11-N12: 1.441
N12-C13: 1.357
C13:N14: 1.317
N14:N15: 1.350
N15:N16: 1.271
N16:S17: 1.704
C9-C18: 1.520
C18-O19: 1.432
O19-C20: 1.431
C20-C21: 1.511
C21-N22: 1.458
C20-C3: 1.527
C18-C4: 1.555
S17:C13: 1.712
C1-H23: 1.090
C1-H24: 1.094
C1-H25: 1.088
N2-H26: 1.011
C3-H27: 1.090
C4-H28: 1.092
C5-H29: 1.092
C5-H30: 1.089
C6-H31: 1.089
C8-H32: 1.088
C8-H33: 1.089
C9-H34: 1.098
C11-H35: 1.085
C11-H36: 1.090
N12-H37: 1.010
C18-H38: 1.095
C20-H39: 1.096
C21-H40: 1.093
C21-H41: 1.090
N22-H42: 1.010
N22-H43: 1.012

angle: value (degrees)
C1-N2-C3: 115.0
N2-C3-C4: 117.8
N2-C3-C20: 111.1
C4-C3-C20: 100.0
C3-C4-C5: 117.2
C3-C4-C18: 104.0
C5-C4-C18: 113.0
C4-C5-C6: 107.9
C5-C6-Cl7: 110.4
C5-C6-C8: 111.5
Cl7-C6-C8: 110.1
C6-C8-C9: 113.3
C8-C9-O10: 104.8
C8-C9-C18: 111.5

## CN[C@@H]1[C@@H]2C[C@H](Cl)C[C@@H](OCNc3nnns3)[C@@H]2O[C@H]1CN

bond: length (Å)
C1-N2: 1.455
N2-C3: 1.445
C3-C4: 1.544
C4-C5: 1.529
C5-C6: 1.516
C6-Cl7: 1.793
C6-C8: 1.516
C8-C9: 1.517
C9-O10: 1.434
O10-C11: 1.400
C11-N12: 1.443
N12-C13: 1.357
C13:N14: 1.316
N14:N15: 1.351
N15:N16: 1.272
N16:S17: 1.699
C9-C18: 1.519
C18-O19: 1.423
O19-C20: 1.437
C20-C21: 1.517
C21-N22: 1.454
C20-C3: 1.534
C18-C4: 1.523
S17:C13: 1.709
C1-H23: 1.097
C1-H24: 1.090
C1-H25: 1.087
N2-H26: 1.012
C3-H27: 1.095
C4-H28: 1.091
C5-H29: 1.090
C5-H30: 1.093
C6-H31: 1.088
C8-H32: 1.089
C8-H33: 1.091
C9-H34: 1.092
C11-H35: 1.091
C11-H36: 1.092
N12-H37: 1.006
C18-H38: 1.099
C20-H39: 1.095
C21-H40: 1.091
C21-H41: 1.093
N22-H42: 1.012
N22-H43: 1.012

angle: value (degrees)
C1-N2-C3: 113.2
N2-C3-C4: 119.2
N2-C3-C20: 111.3
C4-C3-C20: 102.7
C3-C4-C5: 111.8
C3-C4-C18: 99.1
C5-C4-C18: 112.1
C4-C5-C6: 110.9
C5-C6-Cl7: 109.7
C5-C6-C8: 110.6
Cl7-C6-C8: 109.5
C6-C8-C9: 110.3
C8-C9-O10: 107.9
C8-C9-C18: 112.8

## CN[C@@H]1[C@@](CO)(OC)[C@@]1(Br)C(F)(F)B(O)O

bond: length (Å)
C1-N2: 1.463
N2-C3: 1.424
C3-C4: 1.498
C4-C5: 1.506
C5-O6: 1.409
C4-O7: 1.409
O7-C8: 1.423
C4-C9: 1.513
C9-Br10: 1.908
C9-C11: 1.519
C11-F12: 1.375
C11-F13: 1.376
C11-B14: 1.617
B14-O15: 1.345
B14-O16: 1.349
C9-C3: 1.528
C1-H17: 1.087
C1-H18: 1.089
C1-H19: 1.094
N2-H20: 1.012
C3-H21: 1.083
C5-H22: 1.095
C5-H23: 1.086
O6-H24: 0.961
C8-H25: 1.089
C8-H26: 1.090
C8-H27: 1.085
O15-H28: 0.967
O16-H29: 0.959

angle: value (degrees)
C1-N2-C3: 111.1
N2-C3-C4: 122.3
N2-C3-C9: 124.4
C4-C3-C9: 60.0
C3-C4-C5: 121.5
C3-C4-O7: 119.6
C3-C4-C9: 61.0
C5-C4-O7: 110.5
C5-C4-C9: 121.5
O7-C4-C9: 114.9
C4-C5-O6: 111.4
C4-O7-C8: 114.2
C4-C9-Br10: 117.7
C4-C9-C11: 120.8